# Calculated deprotonation enthalpies (gas phase, 298.15 K, machine-learned potential, ±0.5 kcal/mol)

## CC(=O)NCC(C)(C)N

ion formed	atom	deprotonation enthalpy (kcal/mol)
CC(=O)[N-]CC(C)(C)N	N	356.4
[CH2-]C(=O)NCC(C)(C)N	C	372.9
CC(=O)NCC(C)(C)[NH-]	N	378.5

## CC(=O)NCC(C)(C)N(C)C

ion formed	atom	deprotonation enthalpy (kcal/mol)
CC(=O)[N-]CC(C)(C)N(C)C	N	359.5
[CH2-]C(=O)NCC(C)(C)N(C)C	C	377.2

## CC(=O)NCC(C)(C)NC(C)=O

ion formed	atom	deprotonation enthalpy (kcal/mol)
CC(=O)[N-]CC(C)(C)NC(C)=O	N	346.4
CC(=O)[N-]C(C)(C)CNC(C)=O	N	347.5
[CH2-]C(=O)NCC(C)(C)NC(C)=O	C	361.7
[CH2-]C(=O)NC(C)(C)CNC(C)=O	C	362.7

## CC(=O)NCC(C)(C)O

ion formed	atom	deprotonation enthalpy (kcal/mol)
CC(=O)[N-]CC(C)(C)O	N	350.5
CC(=O)NCC(C)(C)[O-]	O	359.9
[CH2-]C(=O)NCC(C)(C)O	C	365.7

## CC(=O)NCC(C)(C)OC(C)=O

ion formed	atom	deprotonation enthalpy (kcal/mol)
CC(=O)[N-]CC(C)(C)OC(C)=O	N	356.4
[CH2-]C(=O)OC(C)(C)CNC(C)=O	C	358.1
[CH2-]C(=O)NCC(C)(C)OC(C)=O	C	374.4

## CC(=O)NCC(C)(C)S

ion formed	atom	deprotonation enthalpy (kcal/mol)
CC(=O)NCC(C)(C)[S-]	S	340.2
CC(=O)[N-]CC(C)(C)S	N	353.7
[CH2-]C(=O)NCC(C)(C)S	C	373.2

## CC(=O)NCC(C)(C)S(C)(=O)=O

ion formed	atom	deprotonation enthalpy (kcal/mol)
CC(=O)[N-]CC(C)(C)S(C)(=O)=O	N	349.0
[CH2-]S(=O)(=O)C(C)(C)CNC(C)=O	C	356.3
[CH2-]C(=O)NCC(C)(C)S(C)(=O)=O	C	367.2

## CC(=O)NCC(C)(C)c1ccccc1

ion formed	atom	deprotonation enthalpy (kcal/mol)
CC(=O)[N-]CC(C)(C)c1ccccc1	N	357.1
[CH2-]C(=O)NCC(C)(C)c1ccccc1	C	373.8